Computed isomers (gas phase, 298.15 K):

C13H22N2O2 (±0.012 eV)

isomer	enthalpy above the lowest of these (eV)
CN[C@]1(C=O)C[C@H](/C(C)=N/O)C[C@@H]2CCC[C@@H]21	0.000
CN[C@]1(C=O)C[C@H](/C(C)=N/O)C[C@@H]2CCC[C@H]21	0.059
CN[C@]1(C=O)C[C@H](/C(C)=N\O)C[C@H]2CCC[C@H]21	0.137
CN[C@]1(C=O)C[C@H](/C(C)=N/O)C[C@H]2CCC[C@H]21	0.190

C10H12O3 (±0.01 eV)

isomer	enthalpy above the lowest of these (eV)
OC/C=C\[C@H](O)Oc1ccccc1	0.000
OC/C=C/[C@H](O)Oc1ccccc1	0.038

C6H10O4S (±0.009 eV)

isomer	enthalpy above the lowest of these (eV)
C[S@](=O)/C=C/C(=O)OCCO	0.000
C[S@](=O)/C=C\C(=O)OCCO	0.084

C12H8N2 (±0.01 eV)

isomer	enthalpy above the lowest of these (eV)
N#C/C=C\C=C\c1ccc(C#N)cc1	0.000
N#C/C=C/C=C/c1ccc(C#N)cc1	0.029
N#C/C=C\C=C/c1ccc(C#N)cc1	0.128
N#C/C=C/C=C\c1ccc(C#N)cc1	0.145

C9H16N2O3 (±0.01 eV)

isomer	enthalpy above the lowest of these (eV)
CC(=O)N[C@H]1CCC[C@H](OC(C)=O)N1	0.000
CC(=O)N[C@H]1CCC[C@@H](OC(C)=O)N1	0.048

C18H21ClN2O (±0.014 eV)

isomer	enthalpy above the lowest of these (eV)
Cc1nc(C[C@]23CCCC[C@@H]2CCc2nocc23)ccc1Cl	0.000
Cc1nc(C[C@]23CCCC[C@H]2CCc2nocc23)ccc1Cl	0.010

C12H12O (±0.02 eV)

isomer	enthalpy above the lowest of these (eV)
C=C/C=C(/C=O)c1ccc(C)cc1	0.000
CC#C/C=C\COc1ccccc1	1.486
C#C[C@H](O)/C=C/Cc1ccccc1	1.552
C#CC[C@H]1CCC=C1c1ccco1	1.628
C=CCC=C=COc1ccccc1	1.824

C7H10Cl2O (±0.009 eV)

isomer	enthalpy above the lowest of these (eV)
C=C[C@H](CCl)O/C=C/CCl	0.000
C=C[C@H](CCl)O/C=C\CCl	0.020